Relaxed molecules: calculated positions (Å); atoms in no particular order

| atom | x (Å) | y (Å) | z (Å) |
| --- | --- | --- | --- |
| H1 | 5.146 | -0.877 | 2.952 |
| H2 | 2.223 | -1.017 | -0.455 |
| O3 | 4.394 | -0.309 | 2.741 |
| C4 | 0.217 | 0.582 | -0.989 |
| C5 | 2.355 | -0.259 | 1.550 |
| H6 | -0.453 | -0.249 | 0.827 |
| O7 | 3.864 | -2.140 | 1.572 |
| C8 | -2.913 | -0.630 | -1.113 |
| H9 | 1.726 | -0.179 | 2.439 |
| C10 | 3.594 | -1.018 | 1.931 |
| H11 | -4.707 | 1.841 | -1.068 |
| H12 | 2.638 | 0.753 | 1.262 |
| C13 | 1.583 | -0.955 | 0.431 |
| H14 | 1.966 | -2.743 | 1.022 |
| C15 | -3.679 | 2.076 | -1.339 |
| H16 | -3.918 | -0.932 | -0.817 |
| H17 | -2.859 | -0.598 | -2.200 |
| H18 | -3.489 | 3.119 | -1.099 |
| H19 | -2.211 | -1.373 | -0.739 |
| C20 | 0.349 | -0.182 | 0.098 |
| P21 | -2.564 | 1.014 | -0.356 |
| H22 | -3.533 | 1.932 | -2.408 |
| O23 | 1.162 | -2.246 | 0.829 |
| C24 | -0.986 | 1.397 | -1.277 |
| H25 | 1.020 | 0.677 | -1.713 |
| O26 | -0.924 | 2.312 | -2.079 |

Bonds of each atom but hydrogen, with their lengths:
O3: H1 0.966, C10 1.341
C4: C20 1.335, C24 1.481, H25 1.085
C5: H9 1.092, C10 1.502, H12 1.090, C13 1.527
O7: C10 1.209
C8: H16 1.090, H17 1.089, H19 1.088, P21 1.843
C10: O3 1.341, C5 1.502, O7 1.209
C13: H2 1.095, C5 1.527, C20 1.494, O23 1.415
C15: H11 1.089, H18 1.087, P21 1.827, H22 1.088
C20: C4 1.335, H6 1.086, C13 1.494
P21: C8 1.843, C15 1.827, C24 1.867
O23: C13 1.415, H14 0.965
C24: C4 1.481, P21 1.867, O26 1.218
O26: C24 1.218

Double bonds: C4=C20, O7=C10, C24=O26

C13 [C@H]: H2, O23, C5 anticlockwise seen from C20
C4=C20 E: C24 and C13 on opposite sides

SMILES: CP(C)C(=O)/C=C/[C@H](O)CC(=O)O

Atoms in the order of the SMILES: C8, P21, C15, C24, O26, C4, C20, C13, O23, C5, C10, O7, O3


| atom | x (Å) | y (Å) | z (Å) |
| --- | --- | --- | --- |
| Br1 | -0.525 | 2.328 | -1.541 |
| O2 | 0.621 | -1.820 | 1.404 |
| H3 | -1.191 | -1.006 | 0.226 |
| C4 | -1.374 | 0.811 | -0.827 |
| H5 | 1.219 | 0.716 | -0.205 |
| O6 | 2.437 | -0.633 | 1.182 |
| H7 | -2.436 | 0.761 | -0.984 |
| N8 | 0.675 | -0.111 | -0.010 |
| N9 | 1.276 | -0.910 | 0.936 |
| C10 | -0.700 | -0.137 | -0.180 |

Bonds of each atom but hydrogen, with their lengths:
Br1: C4 1.879
O2: N9 1.215
C4: Br1 1.879, H7 1.075, C10 1.331
O6: N9 1.219
N8: H5 1.009, N9 1.376, C10 1.386
N9: O2 1.215, O6 1.219, N8 1.376
C10: H3 1.078, C4 1.331, N8 1.386

Double bonds: C4=C10, O6=N9

C10=C4 Z: N8 and Br1 on the same side

SMILES: O=[N+]([O-])N/C=C\Br

Atoms in the order of the SMILES: O6, N9, O2, N8, C10, C4, Br1


| atom | x (Å) | y (Å) | z (Å) |
| --- | --- | --- | --- |
| S1 | -2.657 | -2.283 | -1.407 |
| O2 | -1.682 | 0.915 | 1.850 |
| H3 | -0.418 | -2.193 | 0.257 |
| H4 | -3.785 | 0.352 | 0.539 |
| O5 | -1.293 | 2.441 | 0.257 |
| H6 | -2.193 | 1.211 | -1.933 |
| O7 | -0.786 | -0.504 | -0.860 |
| Cl8 | 5.156 | 0.892 | 1.533 |
| C9 | 3.698 | -0.455 | -0.295 |
| H10 | -3.708 | 0.283 | -1.959 |
| H11 | 0.480 | -0.318 | 1.848 |
| C12 | 3.698 | 0.167 | 0.944 |
| H13 | 2.575 | 0.703 | 2.691 |
| H14 | -0.521 | 2.581 | 0.819 |
| C15 | -2.807 | 0.490 | -1.392 |
| H16 | 0.248 | -2.217 | -1.380 |
| C17 | 1.381 | -0.363 | 1.251 |
| C18 | -1.996 | 1.436 | 0.811 |
| H19 | 2.508 | -1.513 | -1.727 |
| C20 | 2.548 | 0.219 | 1.726 |
| H21 | 4.602 | -0.484 | -0.884 |
| C22 | 0.087 | -1.595 | -0.501 |
| H23 | -3.785 | 1.971 | -0.183 |
| C24 | 2.519 | -1.029 | -0.759 |
| C25 | -3.194 | 1.070 | -0.023 |
| C26 | 1.358 | -0.990 | 0.004 |
| C27 | -2.033 | -0.788 | -1.228 |

Bonds of each atom but hydrogen, with their lengths:
S1: C27 1.630
O2: C18 1.204
O5: H14 0.965, C18 1.346
O7: C22 1.443, C27 1.331
Cl8: C12 1.732
C9: C12 1.386, H21 1.079, C24 1.391
C12: Cl8 1.732, C9 1.386, C20 1.392
C15: H6 1.091, H10 1.084, C25 1.536, C27 1.503
C17: H11 1.082, C20 1.388, C26 1.396
C18: O2 1.204, O5 1.346, C25 1.505
C20: C12 1.392, H13 1.080, C17 1.388
C22: H3 1.090, O7 1.443, H16 1.089, C26 1.495
C24: C9 1.391, H19 1.082, C26 1.390
C25: H4 1.087, C15 1.536, C18 1.505, H23 1.089
C26: C17 1.396, C22 1.495, C24 1.390
C27: S1 1.630, O7 1.331, C15 1.503

Double bonds: S1=C27, O2=C18
Aromatic bonds: C9:C12, C9:C24, C12:C20, C17:C20, C17:C26, C24:C26

SMILES: O=C(O)CCC(=S)OCc1ccc(Cl)cc1

Atoms in the order of the SMILES: O2, C18, O5, C25, C15, C27, S1, O7, C22, C26, C24, C9, C12, Cl8, C20, C17


| atom | x (Å) | y (Å) | z (Å) |
| --- | --- | --- | --- |
| H1 | -1.389 | -0.337 | 1.421 |
| C2 | -0.635 | 0.211 | 0.855 |
| H3 | -1.673 | -0.275 | -1.371 |
| S4 | 0.353 | -1.102 | 0.154 |
| O5 | 0.519 | -2.080 | 1.184 |
| H6 | -0.011 | 0.772 | 1.549 |
| H7 | -1.950 | 1.845 | 0.422 |
| H8 | 1.840 | 0.363 | -0.943 |
| C9 | -1.348 | 1.130 | -0.129 |
| C10 | 1.938 | -0.419 | -0.198 |
| O11 | -0.259 | -1.478 | -1.096 |
| Cl12 | -0.117 | 2.186 | -0.975 |
| O13 | -2.159 | 0.487 | -1.017 |
| H14 | 2.374 | -0.047 | 0.724 |
| H15 | 2.518 | -1.257 | -0.580 |

Bonds of each atom but hydrogen, with their lengths:
C2: H1 1.090, S4 1.786, H6 1.089, C9 1.524
S4: C2 1.786, O5 1.430, C10 1.761, O11 1.442
O5: S4 1.430
C9: C2 1.524, H7 1.085, Cl12 1.829, O13 1.364
C10: S4 1.761, H8 1.085, H14 1.086, H15 1.088
O11: S4 1.442
Cl12: C9 1.829
O13: H3 0.971, C9 1.364

Double bonds: S4=O5, S4=O11

C9 [C@H]: H7, O13, Cl12 anticlockwise seen from C2

SMILES: CS(=O)(=O)C[C@H](O)Cl

Atoms in the order of the SMILES: C10, S4, O5, O11, C2, C9, O13, Cl12


| atom | x (Å) | y (Å) | z (Å) |
| --- | --- | --- | --- |
| C1 | -1.001 | -0.352 | 2.350 |
| C2 | -0.861 | 1.381 | -1.035 |
| C3 | -1.347 | -1.651 | 1.972 |
| H4 | -1.812 | -2.969 | 0.342 |
| N5 | 0.530 | 0.673 | -2.860 |
| C6 | -1.500 | -2.671 | 2.970 |
| O7 | 1.377 | 2.654 | 0.304 |
| H8 | 2.773 | -0.285 | -1.129 |
| N9 | -1.620 | -3.497 | 3.773 |
| S10 | 1.915 | 1.922 | -0.866 |
| H11 | 1.791 | -0.118 | 0.370 |
| O12 | 1.857 | 0.574 | -3.304 |
| H13 | 1.754 | 0.227 | -4.193 |
| H14 | -0.555 | 1.631 | 1.662 |
| H15 | 3.442 | 0.566 | 0.296 |
| C16 | 2.542 | 0.340 | -0.270 |
| C17 | -1.045 | 0.329 | 0.035 |
| H18 | -1.632 | 1.285 | -1.798 |
| C19 | -0.850 | 0.631 | 1.381 |
| H20 | -0.914 | 2.373 | -0.591 |
| H21 | -0.850 | -0.122 | 3.394 |
| H22 | -1.530 | -1.211 | -1.380 |
| C23 | -1.541 | -1.962 | 0.626 |
| C24 | -1.388 | -0.973 | -0.333 |
| C25 | 0.467 | 1.226 | -1.713 |

Bonds of each atom but hydrogen, with their lengths:
C1: C3 1.396, C19 1.389, H21 1.080
C2: C17 1.512, H18 1.089, H20 1.088, C25 1.499
C3: C1 1.396, C6 1.435, C23 1.395
N5: O12 1.403, C25 1.275
C6: C3 1.435, N9 1.158
O7: S10 1.481
N9: C6 1.158
S10: O7 1.481, C16 1.803, C25 1.816
O12: N5 1.403, H13 0.960
C16: H8 1.087, S10 1.803, H11 1.088, H15 1.087
C17: C2 1.512, C19 1.393, C24 1.396
C19: C1 1.389, H14 1.080, C17 1.393
C23: C3 1.395, H4 1.081, C24 1.386
C24: C17 1.396, H22 1.083, C23 1.386
C25: C2 1.499, N5 1.275, S10 1.816

Double bonds: N5=C25, O7=S10
Triple bond: C6#N9
Aromatic bonds: C1:C3, C1:C19, C3:C23, C17:C19, C17:C24, C23:C24

C25=N5 Z: S10 and O12 on the same side

SMILES: C[S@](=O)/C(Cc1ccc(C#N)cc1)=N\O

Atoms in the order of the SMILES: C16, S10, O7, C25, C2, C17, C24, C23, C3, C6, N9, C1, C19, N5, O12


| atom | x (Å) | y (Å) | z (Å) |
| --- | --- | --- | --- |
| C1 | 1.048 | -0.907 | 0.360 |
| O2 | 1.972 | -0.111 | 1.029 |
| O3 | -2.035 | 2.843 | 0.606 |
| C4 | -0.270 | -0.222 | 0.162 |
| C5 | 1.597 | -1.344 | -0.989 |
| O6 | 2.706 | -1.024 | -1.335 |
| H7 | 0.942 | -1.962 | -1.620 |
| N8 | -3.655 | 0.199 | -0.811 |
| H9 | 0.272 | 1.647 | 0.988 |
| C10 | -0.495 | 1.046 | 0.521 |
| C11 | -1.791 | 1.697 | 0.310 |
| H12 | -1.059 | -0.811 | -0.293 |
| C13 | -2.847 | 0.865 | -0.316 |
| H14 | 2.759 | -0.082 | 0.468 |
| H15 | 0.856 | -1.835 | 0.921 |

Bonds of each atom but hydrogen, with their lengths:
C1: O2 1.391, C4 1.499, C5 1.521, H15 1.101
O2: C1 1.391, H14 0.967
O3: C11 1.208
C4: C1 1.499, C10 1.337, H12 1.085
C5: C1 1.521, O6 1.205, H7 1.100
O6: C5 1.205
N8: C13 1.158
C10: C4 1.337, H9 1.081, C11 1.466
C11: O3 1.208, C10 1.466, C13 1.483
C13: N8 1.158, C11 1.483

Double bonds: O3=C11, C4=C10, C5=O6
Triple bond: N8#C13

C1 [C@H]: H15, O2, C5 anticlockwise seen from C4
C10=C4 E: C11 and C1 on opposite sides

SMILES: N#CC(=O)/C=C/[C@H](O)C=O

Atoms in the order of the SMILES: N8, C13, C11, O3, C10, C4, C1, O2, C5, O6